Calculated forces (meV/Å, ±9) and positions (Å), distorted molecules. Atoms in the order of the SMILES, hydrogens last

O=C(O)C[C@H]1N[C@@H]1c1ccco1:

Energy above the relaxed shape: 2039 meV

atom Fx Fy Fz x y z
O1 -485 636 193 3.739 -0.893 -1.675
C2 -768 -1934 -1146 2.554 -0.762 -1.820
O3 199 -1683 -56 1.780 -1.779 -2.214
C4 6594 5844 4708 1.662 0.396 -1.801
C5 -2049 -980 -161 0.497 0.571 -0.991
N6 -1402 -249 416 -0.409 -0.524 -1.371
C7 231 -217 -163 0.083 -0.426 0.022
C8 18 80 11 -0.862 -0.066 1.080
C9 -1 3 -2 -1.023 -0.485 2.360
C10 16 -23 20 -2.134 0.253 2.885
C11 -15 21 -19 -2.562 1.054 1.884
O12 1 12 -15 -1.797 0.877 0.769
H13 33 -130 -36 0.836 -1.507 -2.162
H14 -464 465 -1827 1.783 1.033 -2.619
H15 -2046 -1724 -1869 2.542 1.202 -1.044
H16 293 49 -141 0.038 1.546 -0.889
H17 -161 -163 74 -1.367 -0.199 -1.424
H18 -13 5 25 0.778 -1.210 0.295
H19 3 3 -4 -0.428 -1.225 2.864
H20 5 -4 -12 -2.554 0.190 3.873
H21 12 -10 3 -3.356 1.772 1.796

O=C(O)C/C=C/Cc1ccco1:

Energy above the relaxed shape: 422 meV

atom Fx Fy Fz x y z
O1 -880 315 -61 3.207 -0.182 -0.249
C2 2606 433 64 2.950 -1.355 -0.195
O3 -3994 -2875 -1057 3.941 -2.202 0.222
C4 -1472 323 363 1.746 -2.081 -0.610
C5 2114 -1130 -72 0.632 -1.142 -1.068
C6 -1642 -38 180 -0.505 -1.006 -0.444
C7 109 202 450 -1.590 -0.069 -0.914
C8 -827 -723 -903 -1.734 1.055 0.057
C9 502 1214 1826 -0.861 1.603 0.901
C10 782 -580 -703 -1.599 2.695 1.569
C11 -1093 966 955 -2.810 2.686 0.983
O12 1322 -298 -155 -2.975 1.685 0.095
H13 3248 2496 1036 4.650 -1.707 0.460
H14 103 -115 -497 2.033 -2.816 -1.343
H15 -268 -17 89 1.451 -2.673 0.255
H16 -15 452 -513 0.875 -0.571 -1.935
H17 -49 176 72 -0.714 -1.626 0.422
H18 63 -185 -130 -2.561 -0.560 -0.976
H19 -25 -186 -44 -1.343 0.347 -1.893
H20 -819 146 -475 0.168 1.293 1.144
H21 -58 -251 -200 -1.249 3.402 2.311
H22 293 -324 -224 -3.678 3.313 1.179